**Computed conformers of CN(C)C(=O)CC(=O)C#N (isolated molecules, atoms numbered as in the SMILES, hydrogens last, from a machine-learned potential, ±0.1 kcal/mol)**

conformer,shape,ΔE (kcal/mol)
1,C1-N2-C4-O5 -5°; N2-C4-C6-C7 -175°; C4-C6-C7-O8 -113°,0.00
2,C1-N2-C4-O5 -169°; N2-C4-C6-C7 -78°; C4-C6-C7-O8 9°,0.15
3,C1-N2-C4-O5 -171°; N2-C4-C6-C7 72°; C4-C6-C7-O8 -115°,0.58
4,C1-N2-C4-O5 2°; N2-C4-C6-C7 -67°; C4-C6-C7-O8 121°,0.58